Calculated conformers (gas phase, atoms numbered as in the SMILES, hydrogens last, machine-learned potential, ±0.4 kJ/mol)

CS[C@H]1CC[C@H](C(C)C)C1

{"conformer": "1", "shape": "C1-S2-C3-C4 174°; C5-C6-C7-C8 179°", "relative_energy_kj_per_mol": 0.0}
{"conformer": "2", "shape": "C1-S2-C3-C4 62°; C5-C6-C7-C8 -178°", "relative_energy_kj_per_mol": 0.1}
{"conformer": "3", "shape": "C1-S2-C3-C4 72°; C5-C6-C7-C8 62°", "relative_energy_kj_per_mol": 0.3}
{"conformer": "4", "shape": "C1-S2-C3-C4 178°; C5-C6-C7-C8 61°", "relative_energy_kj_per_mol": 0.4}
{"conformer": "5", "shape": "C1-S2-C3-C4 -67°; C5-C6-C7-C8 60°", "relative_energy_kj_per_mol": 2.1}

CS[C@H]1CC[C@@H](C(C)C)C1

{"conformer": "1", "shape": "C1-S2-C3-C4 177°; C5-C6-C7-C8 177°", "relative_energy_kj_per_mol": 0.0}
{"conformer": "2", "shape": "C1-S2-C3-C4 65°; C5-C6-C7-C8 175°", "relative_energy_kj_per_mol": 0.3}
{"conformer": "3", "shape": "C1-S2-C3-C4 -56°; C5-C6-C7-C8 -60°", "relative_energy_kj_per_mol": 2.6}
{"conformer": "4", "shape": "C1-S2-C3-C4 72°; C5-C6-C7-C8 56°", "relative_energy_kj_per_mol": 4.3}
{"conformer": "5", "shape": "C1-S2-C3-C4 179°; C5-C6-C7-C8 63°", "relative_energy_kj_per_mol": 5.0}